A relaxed molecule: computed positions (Å); atoms in no particular order

atom x y z
C1 0.434 -1.653 0.178
C2 0.281 -0.288 0.412
C3 -0.666 -2.501 0.175
H4 1.239 1.568 0.884
C5 1.473 0.631 0.372
C6 1.551 1.933 -1.589
C7 0.821 3.014 -0.949
C8 -2.106 -0.608 0.643
H9 2.323 0.167 0.870
N10 1.868 0.842 -1.020
H11 -1.121 1.286 0.818
H12 1.818 2.090 -2.626
F13 -2.984 -2.771 0.409
C14 -1.917 -1.957 0.408
H15 -0.568 -3.561 -0.001
N16 0.224 3.865 -0.440
H17 1.421 -2.056 -0.007
H18 -3.101 -0.228 0.823
C19 -0.993 0.226 0.639

Bonds of each atom but hydrogen, with their lengths:
C1: C2 1.393, C3 1.389, H17 1.082
C2: C1 1.393, C5 1.506, C19 1.392
C3: C1 1.389, C14 1.384, H15 1.079
C5: C2 1.506, H4 1.093, H9 1.089, N10 1.462
C6: C7 1.453, N10 1.271, H12 1.082
C7: C6 1.453, N16 1.157
C8: C14 1.382, H18 1.080, C19 1.391
N10: C5 1.462, C6 1.271
F13: C14 1.342
C14: C3 1.384, C8 1.382, F13 1.342
N16: C7 1.157
C19: C2 1.392, C8 1.391, H11 1.083

Double bond: C6=N10
Triple bond: C7#N16
Aromatic bonds: C1:C2, C1:C3, C2:C19, C3:C14, C8:C14, C8:C19

C6=N10 Z: C7 and C5 on the same side

SMILES: N#C/C=N\Cc1ccc(F)cc1

Atoms in the order of the SMILES: N16, C7, C6, N10, C5, C2, C1, C3, C14, F13, C8, C19